**Deprotonation enthalpies of C#CC1CCCC(C(C)(C)C)N1 (calculated, isolated molecules, 298.15 K, from a machine-learned potential, ±2 kJ/mol)**

ion formed,atom,deprotonation enthalpy (kJ/mol)
[C-]#CC1CCCC(C(C)(C)C)N1,C,1568
C#CC1CCCC(C(C)(C)C)[N-]1,N,1589